Isomers (computed, gas phase, 298.15 K)

C17H31NO3 (±0.04 eV)

isomer: ΔH relative to the lowest isomer listed (eV)
CCO[C@@]12CCC[C@H](OC)[C@@H]1CCC[C@@H](/C=N/O)[C@H]2CC: 1.816
OCC[C@@H]1[C@@H](OC[C@H]2CCCNC2)OC[C@@H]2CCCC[C@@H]21: 0.000

C7H10BNO2 (±0.009 eV)

N#C[C@@H]1CCC=C[C@@H]1B(O)O: 0.014
N#C[C@@H]1CCC=C[C@H]1B(O)O: 0.000

C9H21NO4S2Si (±0.012 eV)

CCO[C@@H]1OCC[C@H]([Si](C)(C)CS(N)(=O)=O)S1: 0.021
CCO[C@@H]1OCC[C@@H]([Si](C)(C)CS(N)(=O)=O)S1: 0.000

C7H12O2 (±0.008 eV)

CC/C=C\[C@@H](O)[C@H]1CO1: 0.095
CC/C=C\[C@@H](O)[C@@H]1CO1: 0.064
CC/C=C/[C@@H](O)[C@H]1CO1: 0.033
CC/C=C/[C@@H](O)[C@@H]1CO1: 0.000